Acidities (computed, gas phase, 298.15 K, ±2 kJ/mol)

**CCc1cccnc1-c1ccc(N)cc1**

{"ion_formed": "CCc1cccnc1-c1ccc([NH-])cc1", "atom": "N", "deprotonation_enthalpy_kj_per_mol": 1504.9}

**CCc1ncccc1CO**

{"ion_formed": "CCc1ncccc1C[O-]", "atom": "O", "deprotonation_enthalpy_kj_per_mol": 1524.1}

**CCc1ncccc1O**

{"ion_formed": "CCc1ncccc1[O-]", "atom": "O", "deprotonation_enthalpy_kj_per_mol": 1432.4}

**CN(C)c1cccnc1C(=O)OO**

{"ion_formed": "CN(C)c1cccnc1C(=O)O[O-]", "atom": "O", "deprotonation_enthalpy_kj_per_mol": 1467.0}

**CN(C)c1cccnc1CN**

{"ion_formed": "CN(C)c1cccnc1C[NH-]", "atom": "N", "deprotonation_enthalpy_kj_per_mol": 1624.6}